**Isomers of C11H11F3N2O2S (computed, gas phase, 298.15 K, ±0.3 kcal/mol)**

isomer	relative enthalpy (kcal/mol)
O=C(N[C@H]1COCS[C@H]1C(F)(F)F)c1ccccn1	0.6
O=C(N[C@H]1COCS[C@@H]1C(F)(F)F)c1ccccn1	0.0